Isomers, calculated (gas phase, 298.15 K):

C4H4F3NO4S (±0.6 kcal/mol):

isomer	ΔH relative to the lowest isomer listed (kcal/mol)
O=C(C[N+](=O)[O-])SCOC(F)(F)F	1.9
O=[N+]([O-])CC(=S)OCOC(F)(F)F	10.8
O=C(COC(F)(F)F)SC[N+](=O)[O-]	0.0

C14H22BNO4 (±0.3 kcal/mol):

isomer	ΔH relative to the lowest isomer listed (kcal/mol)
C#C[C@]1(C(=O)OC2CCCCC2)CNC[C@@H](B(O)O)C1	0.0
C#C[C@]1(C(=O)OC2CCCCC2)CNC[C@H](B(O)O)C1	6.5

C9H14O4 (±0.2 kcal/mol):

isomer	ΔH relative to the lowest isomer listed (kcal/mol)
C=C[C@H]1[C@H](O)C[C@]2(OC)COO[C@H]12	0.0
C=C[C@H]1[C@@H](O)C[C@]2(OC)COO[C@@H]12	17.8
C=C[C@H]1[C@@H](O)C[C@@]2(OC)COO[C@H]12	15.3
C=C[C@H]1[C@@H](O)C[C@]2(OC)COO[C@H]12	0.8

C10H17NOS (±0.6 kcal/mol):

isomer	ΔH relative to the lowest isomer listed (kcal/mol)
C#C[C@H]1CS[C@@H](OC)[C@@H](N(C)C)C1	65.2
C(=C\[C@H]1CCSCO1)/[C@H]1CCNC1	33.6
C1CC[C@]23CNCS[C@H]2OC[C@@H]3C1	11.2
CS[C@]12CC[C@H]1CC[C@@H](C(N)=O)C2	0.8
CCOc1cc(SC)[nH]c1C(C)C	17.5
CC(=O)N[C@H]1CCC[C@H]2CC[C@H]2S1	9.0
CC(=O)[C@]12CCCN[C@@H]1CCSC2	0.0
CCO[C@H]1CSCCC[C@H](C#N)C1	20.1

C7H9ClO (±0.19 kcal/mol):

isomer	ΔH relative to the lowest isomer listed (kcal/mol)
C=CC[C@H](C=O)/C=C/Cl	1.0
C=CC[C@H](C=O)/C=C\Cl	0.0

C8H15P (±0.19 kcal/mol):

isomer	ΔH relative to the lowest isomer listed (kcal/mol)
CC/C=C/C=C/P(C)C	0.0
CC/C=C\C=C/P(C)C	2.5
CC/C=C\C=C\P(C)C	1.3
CC/C=C/C=C\P(C)C	0.9